Bonds broken and formed, calculated (gas phase, 298.15 K, bond dissociation enthalpies in kJ/mol, ±3 kJ/mol)

C#CCC(=O)C=C(O)c1cccs1 + chloromethane (CCl) → propyne (C#CC) + O=C(C=C(O)c1cccs1)CCl
Broken: C-C in C#CCC(=O)C=C(O)c1cccs1 493, C-Cl in chloromethane (CCl) 350
Formed: C-C in propyne (C#CC) 528, C-Cl in O=C(C=C(O)c1cccs1)CCl 317
ΔH = 843 - 845 = -2 kJ/mol